# Computed bond lengths and angles (isolated molecules, atoms numbered as in the SMILES, hydrogens last)

## O=C(N1CC[C@@H]1S[C@H](c1ncn[nH]1)[N+](=O)[O-])N1C[C@@H]1Cl

bond: length (Å)
O1=C2: 1.211
C2-N3: 1.350
N3-C4: 1.469
C4-C5: 1.547
C5-C6: 1.547
C6-S7: 1.818
S7-C8: 1.796
C8-C9: 1.491
C9:N10: 1.320
N10:C11: 1.357
C11:N12: 1.324
N12:N13: 1.348
C8-N14: 1.518
N14=O15: 1.215
N14-O16: 1.221
C2-N17: 1.440
N17-C18: 1.481
C18-C19: 1.464
C19-Cl20: 1.742
C6-N3: 1.462
N13:C9: 1.339
C19-N17: 1.465

angle: value (degrees)
O1-C2-N3: 124.1
O1-C2-N17: 124.2
N3-C2-N17: 111.8
C2-N3-C4: 126.2
C2-N3-C6: 130.3
C4-N3-C6: 94.6
N3-C4-C5: 88.2
C4-C5-C6: 88.2
C5-C6-S7: 117.6
C5-C6-N3: 88.4
S7-C6-N3: 111.5
C6-S7-C8: 102.5
S7-C8-C9: 116.2
S7-C8-N14: 110.1

## O=C(N1CCCCCCC1)N1CCc2c1ccc1c2CC1

bond: length (Å)
O1=C2: 1.222
C2-N3: 1.363
N3-C4: 1.459
C4-C5: 1.536
C5-C6: 1.530
C6-C7: 1.530
C7-C8: 1.528
C8-C9: 1.534
C9-C10: 1.528
C2-N11: 1.402
N11-C12: 1.473
C12-C13: 1.531
C13-C14: 1.503
C14:C15: 1.406
C15:C16: 1.394
C16:C17: 1.404
C17:C18: 1.381
C18:C19: 1.394
C19-C20: 1.518
C20-C21: 1.574
C10-N3: 1.455
C15-N11: 1.416
C21-C18: 1.519
C19:C14: 1.375

angle: value (degrees)
O1-C2-N3: 122.6
O1-C2-N11: 121.1
N3-C2-N11: 116.3
C2-N3-C4: 115.8
C2-N3-C10: 123.9
C4-N3-C10: 119.5
N3-C4-C5: 117.4
C4-C5-C6: 117.0
C5-C6-C7: 116.3
C6-C7-C8: 115.4
C7-C8-C9: 113.5
C8-C9-C10: 112.9
C9-C10-N3: 113.2
C2-N11-C12: 116.2

## O=C(NB(O)O)[C@@]1(C(=O)OC/C=N\O)CCCC[C@@H]1B(O)O

bond: length (Å)
O1=C2: 1.230
C2-N3: 1.357
N3-B4: 1.454
B4-O5: 1.347
B4-O6: 1.370
C2-C7: 1.539
C7-C8: 1.526
C8=O9: 1.202
C8-O10: 1.348
O10-C11: 1.441
C11-C12: 1.497
C12=N13: 1.278
N13-O14: 1.393
C7-C15: 1.548
C15-C16: 1.522
C16-C17: 1.521
C17-C18: 1.522
C18-C19: 1.535
C19-B20: 1.596
B20-O21: 1.363
B20-O22: 1.362
C19-C7: 1.545

angle: value (degrees)
O1-C2-N3: 121.9
O1-C2-C7: 121.1
N3-C2-C7: 116.9
C2-N3-B4: 124.4
N3-B4-O5: 122.6
N3-B4-O6: 115.9
O5-B4-O6: 121.5
C2-C7-C8: 107.8
C2-C7-C15: 105.1
C2-C7-C19: 112.0
C8-C7-C15: 112.4
C8-C7-C19: 108.9
C15-C7-C19: 110.7
C7-C8-O9: 124.2

## O=C(NB(O)O)[C@@]1(C(=O)OC/C=N\O)CCCC[C@H]1B(O)O

bond: length (Å)
O1=C2: 1.224
C2-N3: 1.362
N3-B4: 1.456
B4-O5: 1.363
B4-O6: 1.349
C2-C7: 1.543
C7-C8: 1.525
C8=O9: 1.209
C8-O10: 1.334
O10-C11: 1.439
C11-C12: 1.499
C12=N13: 1.277
N13-O14: 1.395
C7-C15: 1.546
C15-C16: 1.524
C16-C17: 1.523
C17-C18: 1.524
C18-C19: 1.535
C19-B20: 1.591
B20-O21: 1.357
B20-O22: 1.369
C19-C7: 1.552

angle: value (degrees)
O1-C2-N3: 121.7
O1-C2-C7: 119.9
N3-C2-C7: 118.3
C2-N3-B4: 123.8
N3-B4-O5: 115.5
N3-B4-O6: 122.1
O5-B4-O6: 122.4
C2-C7-C8: 108.9
C2-C7-C15: 108.1
C2-C7-C19: 115.4
C8-C7-C15: 105.9
C8-C7-C19: 109.4
C15-C7-C19: 108.6
C7-C8-O9: 123.5

## O=C(NB(O)O)[C@@H]1CN[C@@H]2CCCC[C@@H]2C[C@H]1Cl

bond: length (Å)
O1=C2: 1.230
C2-N3: 1.360
N3-B4: 1.459
B4-O5: 1.348
B4-O6: 1.360
C2-C7: 1.514
C7-C8: 1.548
C8-N9: 1.446
N9-C10: 1.460
C10-C11: 1.528
C11-C12: 1.525
C12-C13: 1.524
C13-C14: 1.525
C14-C15: 1.531
C15-C16: 1.537
C16-C17: 1.521
C17-Cl18: 1.808
C17-C7: 1.533
C15-C10: 1.536

angle: value (degrees)
O1-C2-N3: 122.3
O1-C2-C7: 120.0
N3-C2-C7: 117.6
C2-N3-B4: 124.5
N3-B4-O5: 121.5
N3-B4-O6: 115.7
O5-B4-O6: 122.8
C2-C7-C8: 107.5
C2-C7-C17: 108.9
C8-C7-C17: 115.2
C7-C8-N9: 118.0
C8-N9-C10: 115.0
N9-C10-C11: 110.0
N9-C10-C15: 115.5

## O=C(NB(O)O)[C@@H]1CN[C@@H]2CCCC[C@H]2C[C@H]1Cl

bond: length (Å)
O1=C2: 1.226
C2-N3: 1.361
N3-B4: 1.457
B4-O5: 1.361
B4-O6: 1.348
C2-C7: 1.516
C7-C8: 1.545
C8-N9: 1.448
N9-C10: 1.464
C10-C11: 1.526
C11-C12: 1.525
C12-C13: 1.524
C13-C14: 1.525
C14-C15: 1.529
C15-C16: 1.529
C16-C17: 1.519
C17-Cl18: 1.806
C17-C7: 1.522
C15-C10: 1.533

angle: value (degrees)
O1-C2-N3: 122.6
O1-C2-C7: 120.0
N3-C2-C7: 117.4
C2-N3-B4: 124.3
N3-B4-O5: 115.7
N3-B4-O6: 121.5
O5-B4-O6: 122.8
C2-C7-C8: 107.5
C2-C7-C17: 109.0
C8-C7-C17: 114.3
C7-C8-N9: 114.8
C8-N9-C10: 118.3
N9-C10-C11: 110.9
N9-C10-C15: 115.4